Geometry (computed, isolated molecules, Å, at the energy minimum)

**NC#CO[C@@H](Cc1c[nH]nn1)/N=C\c1ccccc1, C13H13N5O**

32
C13H13N5O
C 2.200 0.370 -0.405
H -0.569 4.229 -3.347
H 1.067 1.275 4.751
O -0.574 -0.050 -2.403
H -2.010 4.097 -2.540
N 1.527 -0.067 -1.397
H -4.379 -3.067 -0.639
C 1.283 1.074 3.712
H 0.016 -0.659 3.612
C 1.834 0.554 1.018
N -1.050 3.795 -2.576
N -3.399 -2.878 -0.532
C 2.167 1.891 3.013
C -0.907 2.439 -2.544
C 0.036 -1.980 -1.199
C 0.161 -0.464 -1.231
C -1.321 -2.407 -0.766
H -2.742 -2.364 -2.500
C -0.738 1.250 -2.479
H 0.772 -2.386 -0.508
C 0.960 -0.270 1.734
H 3.210 0.699 -0.643
C 2.449 1.622 1.682
H 2.640 2.728 3.505
C -2.494 -2.518 -1.467
H 0.498 -1.134 1.280
H 0.277 -2.346 -2.196
C 0.690 -0.008 3.073
N -2.843 -2.985 0.681
H -0.327 0.005 -0.372
H 3.145 2.249 1.139
N -1.580 -2.696 0.543

Rotational constants (GHz): 0.396, 0.286, 0.200

**C=C[C@@H](Cl)CC[S@@](C)=O, C6H11ClOS**

20
C6H11ClOS
C 1.200 0.399 0.650
H -0.951 0.019 -2.078
C 2.558 -0.121 0.977
H 0.497 0.137 1.438
H 2.011 -1.176 2.715
H -0.727 1.492 -1.092
H 1.428 0.201 -1.470
C -3.335 0.340 -0.854
Cl 1.258 2.207 0.651
H 3.790 -1.286 2.223
H -3.323 -0.136 -1.832
H 3.352 0.156 0.294
H -3.309 1.425 -0.940
C 0.710 -0.094 -0.703
H -4.215 0.031 -0.297
C -0.672 0.403 -1.096
C 2.800 -0.901 2.028
H 0.694 -1.186 -0.663
S -1.904 -0.216 0.073
O -1.863 -1.696 -0.026

Rotational constants (GHz): 1.858, 0.648, 0.538